**Computed electron affinities of radicals (gas phase, 298.15 K, machine-learned potential, ±0.02 eV)**

{"radical": "OCN1C=C[N]C=C1", "anion": "OCN1C=C[N-]C=C1", "electron_affinity_ev": 0.850}
{"radical": "C#CC1CCCC1[NH]", "anion": "C#CC1CCCC1[NH-]", "electron_affinity_ev": 1.064}
{"radical": "CS(=O)[CH]CCCl", "anion": "CS(=O)[CH-]CCCl", "electron_affinity_ev": 1.940}
{"radical": "[CH2]C(=O)OCCC(=O)O", "anion": "[CH2-]C(=O)OCCC(=O)O", "electron_affinity_ev": 1.947}
{"radical": "[CH2]S(=O)CCCCl", "anion": "[CH2-]S(=O)CCCCl", "electron_affinity_ev": 1.979}
{"radical": "O=C([CH]O)C=CCBr", "anion": "O=C(C=CCBr)[CH-]O", "electron_affinity_ev": 2.059}
{"radical": "CCN1CCOC([S])C1", "anion": "CCN1CCOC([S-])C1", "electron_affinity_ev": 2.256}
{"radical": "CC(=O)OC[CH]C(=O)O", "anion": "CC(=O)OC[CH-]C(=O)O", "electron_affinity_ev": 2.276}
{"radical": "[CH2]C(=O)c1cnnn1C", "anion": "[CH2-]C(=O)c1cnnn1C", "electron_affinity_ev": 2.497}
{"radical": "[O]CC(=O)C=CCBr", "anion": "O=C(C=CCBr)C[O-]", "electron_affinity_ev": 2.604}
{"radical": "CSc1ccnc([S])n1", "anion": "CSc1ccnc([S-])n1", "electron_affinity_ev": 2.882}
{"radical": "[C]#CC1CCCC1N", "anion": "[C-]#CC1CCCC1N", "electron_affinity_ev": 3.105}
{"radical": "CC(=O)OCCC([O])=O", "anion": "CC(=O)OCCC(=O)[O-]", "electron_affinity_ev": 3.616}